Proton affinities (calculated, gas phase, 298.15 K, ±0.5 kcal/mol):

**CC#CC(O)CB(O)O**

| ion formed | atom | proton affinity (kcal/mol) |
| --- | --- | --- |
| CC#CC([OH2+])CB(O)O | O | 203.4 |
| CC#CC(O)CB(O)[OH2+] | O | 194.0 |

**CC(CC(N)=O)N(C)C**

| ion formed | atom | proton affinity (kcal/mol) |
| --- | --- | --- |
| CC(CC(N)=O)[NH+](C)C | N | 240.7 |